**Proton affinities, calculated (gas phase, 298.15 K, ±2 kJ/mol)**

NC(=O)CNC(=O)CO:

ion formed: atom; proton affinity (kJ/mol)
NC(=O)CNC(=[OH+])CO: O; 923.0
NC(=[OH+])CNC(=O)CO: O; 922.8

NC(=O)CNC(=O)COc1ccccc1:

NC(=O)CNC(=[OH+])COc1ccccc1: O; 921.3
NC(=[OH+])CNC(=O)COc1ccccc1: O; 918.9

NC(=O)CNC(=O)Cc1ccccc1:

NC(=O)CNC(=[OH+])Cc1ccccc1: O; 933.7

NCC(=O)NCCC(=O)O:

NCC(=[OH+])NCCC(=O)O: O; 939.2
[NH3+]CC(=O)NCCC(=O)O: N; 934.2

NCC(=O)NCO:

[NH3+]CC(=O)NCO: N; 907.4
NCC(=[OH+])NCO: O; 899.6

NCC(=O)NCc1ccc(C(F)(F)F)cc1:

[NH3+]CC(=O)NCc1ccc(C(F)(F)F)cc1: N; 913.7
NCC(=[OH+])NCc1ccc(C(F)(F)F)cc1: O; 912.3

NCC(=O)NCc1ccc(F)cc1:

NCC(=[OH+])NCc1ccc(F)cc1: O; 924.1
[NH3+]CC(=O)NCc1ccc(F)cc1: N; 921.6

NCC(=O)NCc1ccc([N+](=O)[O-])cc1:

[NH3+]CC(=O)NCc1ccc([N+](=O)[O-])cc1: N; 905.7
NCC(=[OH+])NCc1ccc([N+](=O)[O-])cc1: O; 903.6